Vibrations (calculated, gas phase, harmonic):

**CC(=O)OCCCCC(C)(C)C, C10H20O2**

Frequencies (harmonic, cm-1): 19, 28, 39, 51, 100, 109, 125, 185, 200, 233, 255, 273, 281, 292, 336, 354, 397, 411, 430, 490, 517, 608, 646, 742, 763, 814, 909, 922, 934, 950, 952, 959, 973, 1012, 1039, 1041, 1073, 1078, 1104, 1114, 1122, 1198, 1231, 1269, 1280, 1289, 1296, 1313, 1332, 1353, 1383, 1401, 1402, 1402, 1416, 1428, 1430, 1481, 1482, 1483, 1487, 1488, 1493, 1493, 1511, 1514, 1514, 1518, 1525, 1798, 2999, 3021, 3023, 3028, 3030, 3035, 3042, 3057, 3067, 3073, 3095, 3096, 3096, 3100, 3102, 3108, 3111, 3111, 3142, 3182
Zero-point energy: 757 kJ/mol
Entropy at 298.15 K (vibrations below 60 cm^-1 counted as 60): 515.5 J/(mol K)
Rotational constants (GHz): 1.980, 0.310, 0.293

**O=C[C@@](O)(c1cccc2ncncc12)n1ccnn1, C12H9N5O2**

Frequencies (harmonic, cm-1): 44, 58, 67, 83, 106, 154, 180, 202, 240, 290, 308, 329, 340, 401, 420, 433, 468, 489, 492, 534, 565, 574, 664, 671, 677, 713, 779, 790, 794, 820, 829, 852, 884, 890, 948, 953, 959, 973, 997, 1012, 1017, 1032, 1057, 1078, 1100, 1122, 1139, 1177, 1214, 1230, 1242, 1261, 1279, 1289, 1325, 1342, 1380, 1395, 1426, 1433, 1446, 1481, 1487, 1517, 1521, 1610, 1624, 1658, 1782, 3056, 3178, 3194, 3197, 3217, 3229, 3279, 3297, 3662
Zero-point energy: 538 kJ/mol
Entropy at 298.15 K (vibrations below 60 cm^-1 counted as 60): 505.4 J/(mol K)
Rotational constants (GHz): 0.584, 0.355, 0.281

**C=C[C@@H](S/C=C/C#N)C(C)=O, C8H9NOS**

Frequencies (harmonic, cm-1): 31, 70, 72, 82, 88, 131, 168, 186, 198, 232, 283, 325, 401, 411, 471, 514, 560, 588, 648, 757, 803, 863, 886, 948, 953, 970, 986, 1010, 1012, 1051, 1162, 1184, 1234, 1263, 1312, 1319, 1328, 1397, 1464, 1473, 1487, 1626, 1689, 1770, 2271, 3044, 3077, 3118, 3146, 3167, 3175, 3188, 3193, 3244
Zero-point energy: 395 kJ/mol
Entropy at 298.15 K (vibrations below 60 cm^-1 counted as 60): 475.2 J/(mol K)
Rotational constants (GHz): 1.335, 0.535, 0.488

**C=C[C@@H](S/C=C\C#N)C(C)=O, C8H9NOS**

Frequencies (harmonic, cm-1): 24, 67, 68, 91, 98, 129, 141, 191, 225, 276, 300, 342, 400, 412, 531, 559, 584, 644, 665, 713, 745, 799, 886, 947, 953, 956, 975, 986, 1010, 1051, 1161, 1185, 1210, 1239, 1315, 1329, 1375, 1398, 1464, 1472, 1486, 1611, 1688, 1767, 2268, 3044, 3078, 3118, 3147, 3168, 3185, 3188, 3218, 3244
Zero-point energy: 396 kJ/mol
Entropy at 298.15 K (vibrations below 60 cm^-1 counted as 60): 471.0 J/(mol K)
Rotational constants (GHz): 1.476, 0.568, 0.497

**CC(=O)Oc1cnccc1C(C)(C)C, C11H15NO2**

Frequencies (harmonic, cm-1): 46, 58, 70, 88, 98, 129, 205, 222, 245, 262, 277, 333, 338, 347, 354, 395, 397, 487, 498, 546, 574, 594, 605, 690, 716, 774, 831, 850, 868, 920, 950, 950, 953, 963, 992, 1027, 1046, 1055, 1070, 1100, 1127, 1210, 1228, 1241, 1246, 1247, 1274, 1307, 1327, 1398, 1401, 1409, 1429, 1443, 1479, 1485, 1487, 1493, 1499, 1508, 1516, 1528, 1532, 1596, 1644, 1827, 3033, 3036, 3042, 3062, 3105, 3109, 3114, 3115, 3138, 3145, 3148, 3178, 3180, 3183, 3225
Zero-point energy: 638 kJ/mol
Entropy at 298.15 K (vibrations below 60 cm^-1 counted as 60): 495.6 J/(mol K)
Rotational constants (GHz): 0.854, 0.676, 0.440

**NC(=O)c1ccc([N+](=O)[O-])nn1, C5H4N4O3**

Frequencies (harmonic, cm-1): 7, 72, 79, 160, 246, 277, 304, 340, 395, 457, 466, 494, 549, 628, 643, 653, 711, 745, 790, 821, 870, 897, 1027, 1056, 1091, 1105, 1170, 1178, 1196, 1363, 1375, 1408, 1465, 1594, 1607, 1616, 1643, 1774, 3229, 3248, 3594, 3740
Zero-point energy: 276 kJ/mol
Entropy at 298.15 K (vibrations below 60 cm^-1 counted as 60): 416.0 J/(mol K)
Rotational constants (GHz): 3.024, 0.506, 0.434